Proton affinities, computed (gas phase, 298.15 K, machine-learned potential, ±0.5 kcal/mol)

**c1cnc2c(c1)SCO2**

ion formed	atom	proton affinity (kcal/mol)
c1cnc2c(c1)[SH+]CO2	S	188.0
c1cnc2c(c1)SC[OH+]2	O	179.5

**CC(=O)NC(C)(C)CO**

ion formed	atom	proton affinity (kcal/mol)
CC(=[OH+])NC(C)(C)CO	O	217.9

**Fc1cncs1**

ion formed	atom	proton affinity (kcal/mol)
Fc1c[nH+]cs1	N	209.7

**CN(C)CC(O)=CC#N**

ion formed	atom	proton affinity (kcal/mol)
C[NH+](C)CC(O)=CC#N	N	219.0

**CP(C)N1CC1CF**

ion formed	atom	proton affinity (kcal/mol)
C[PH+](C)N1CC1CF	P	229.2
CP(C)[NH+]1CC1CF	N	225.2